## Proton affinities (calculated, isolated molecules, 298.15 K, ±0.4 kcal/mol)

### CC(C)(C)N

ion formed: atom; proton affinity (kcal/mol)
CC(C)(C)[NH3+]: N; 223.0

### CC(C)(C)O

CC(C)(C)[OH2+]: O; 193.7